Reaction enthalpies from bond strengths, computed (gas phase, 298.15 K, bond dissociation enthalpies in kJ/mol, from a machine-learned potential, ±2 kJ/mol)

CC(C)(C)CC(=O)C=CCC(N)=O + Cl (hydrogen chloride) → NCl + CC(C)(C)CC(=O)C=CCC=O; broken N-C in CC(C)(C)CC(=O)C=CCC(N)=O 422, Cl-H in Cl (hydrogen chloride) 431; formed N-Cl in NCl 256, C-H in CC(C)(C)CC(=O)C=CCC=O 374; ΔH 853 - 630 = 223 kJ/mol

C=Cc1cnc(C(N)=O)nc1 + [H][H] (hydrogen) → NC(=O)c1ncccn1 + C=C (ethylene); broken C-C in C=Cc1cnc(C(N)=O)nc1 494, H-H in [H][H] (hydrogen) 435; formed C-H in NC(=O)c1ncccn1 480, C-H in C=C (ethylene) 462; ΔH 929 - 942 = -13 kJ/mol

CC(C)CN=CCCO + OO (hydrogen peroxide) → CC(C)CN=CCC(O)O + O (water); broken C-H in CC(C)CN=CCCO 396, O-O in OO (hydrogen peroxide) 210; formed C-O in CC(C)CN=CCC(O)O 413, H-O in O (water) 496; ΔH 606 - 909 = -303 kJ/mol

C=CC(C)CC(C=C)C(N)=O + ClCl (chlorine) → C=CC(CCl)CC(C=C)C(N)=O + Cl (hydrogen chloride); broken C-H in C=CC(C)CC(C=C)C(N)=O 427, Cl-Cl in ClCl (chlorine) 242; formed C-Cl in C=CC(CCl)CC(C=C)C(N)=O 356, H-Cl in Cl (hydrogen chloride) 431; ΔH 669 - 787 = -118 kJ/mol